Computed enthalpies of isomers (isolated molecules, 298.15 K)

**C11H16N2O (±0.2 kcal/mol)**

isomer: relative enthalpy (kcal/mol)
CC(C)/C(Cc1ccc(N)cc1)=N\O: 0.0
CC(C)/C(Cc1ccc(N)cc1)=N/O: 0.1

**C7H14N2O (±0.5 kcal/mol)**

CC(=O)NC1CCNCC1: 0.0
NC(=O)[C@@H]1CCCCNC1: 2.9
CC(=O)N1CC[C@@H](CN)C1: 4.1
NC[C@@H]1C[C@@H](N)CCC1=O: 7.9
CC(C)(C)[C@@](N)(C#N)CO: 14.8
CN(C)[C@@H]1CC[C@@H](N)C1=O: 25.2
CC[C@@](O)(C#N)CN(C)C: 26.7
NCN(C=O)CC1CCC1: 27.0
CN(C)CC(=O)/C=C/CN: 40.6
C=C[C@@H](N)N/C=C\CCO: 44.0
CN(C)N1CC[C@@H](C=O)C1: 54.3
CN(/C=C/[C@@H]1CO1)CCN: 63.4

**C6H7BO4 (±0.5 kcal/mol)**

C#C[C@@H]1C(=O)OC[C@H]1B(O)O: 0.0
OB(O)c1ccc([C@@H]2CO2)o1: 2.8
OB(O)[C@@H]1O[C@H]1c1ccco1: 6.5
C#CCC(=O)CC(=O)B(O)O: 14.9
C#CC(=O)/C=C/[C@@H](O)B(O)O: 24.6

**C8H12N2O (±0.2 kcal/mol)**

CC(=O)[C@@H]1CCC[C@@H](C#N)N1: 0.0
CC(=O)[C@@H]1CCC[C@H](C#N)N1: 0.8

**C12H22O3S (±0.3 kcal/mol)**

CC(=O)[C@@H]1CC[C@H](C(C)(C)C)[C@H]1S(C)(=O)=O: 0.0
CC(=O)[C@@H]1CC[C@@H](C(C)(C)C)[C@@H]1S(C)(=O)=O: 1.3
CC(=O)[C@@H]1CC[C@@H](C(C)(C)C)[C@H]1S(C)(=O)=O: 5.9
CC(=O)[C@@H]1CC[C@H](C(C)(C)C)[C@@H]1S(C)(=O)=O: 9.0

**C8H12O4S (±0.2 kcal/mol)**

CS(=O)(=O)[C@@H]1CC[C@@H]([C@@H]2CO2)C1=O: 0.0
CS(=O)(=O)[C@@H]1CC[C@H]([C@@H]2CO2)C1=O: 0.5
CS(=O)(=O)[C@@H]1CC[C@@H]([C@H]2CO2)C1=O: 0.7
CS(=O)(=O)[C@@H]1CC[C@H]([C@H]2CO2)C1=O: 0.8

**C9H18N2 (±0.5 kcal/mol)**

CCC[C@@](N)(C#N)C(C)(C)C: 0.0
CC(C)C[C@@](N)(C#N)C(C)C: 1.1
C[C@@H](C=[N+]=[N-])CCC(C)(C)C: 33.6
CN(C)/N=C/C=C/C(C)(C)C: 39.8
C=C[C@@H](N)C[C@H](C=C)N(C)C: 42.6

**C12H19N3O5S (±0.3 kcal/mol)**

CC(C)(C/C=N/O)C1(C[C@@H](O)S(=O)(=O)c2nnco2)CC1: 0.0
CC(C)(C/C=N\O)C1(C[C@@H](O)S(=O)(=O)c2nnco2)CC1: 1.3